Geometry, computed (gas phase, Å, at the energy minimum)

**N#Cc1ccc(/C(=C/B(O)O)C2CC2)cc1, C12H12BNO2**

Rotational constants (GHz): 1.154, 0.252, 0.217

28
C12H12BNO2
C 0.6787 -0.0523 0.3234
C 1.4330 -2.4789 -0.3183
C -0.8186 0.8816 -1.4521
H 2.1330 -0.5857 -1.2248
H -0.0654 0.6361 -2.1869
O 2.9482 0.3629 3.3057
C -4.1904 2.4412 -1.3375
O 3.4413 -1.1113 1.5589
H 3.0867 -1.4806 0.7478
H 1.0262 -2.8008 0.6286
H -2.1473 1.7467 -2.8997
B 2.5945 -0.1999 2.1160
N -5.1768 2.9439 -1.6779
C -1.5926 0.8912 0.8236
H -3.5406 1.7327 1.1490
C -1.9879 1.5035 -1.8594
C 1.3146 -1.0025 -0.6491
C 0.4704 -2.0148 -1.3673
C 1.2409 0.2829 1.5029
H -0.5794 -2.0382 -1.1164
H 0.6991 -2.2291 -2.3997
C -2.7709 1.5032 0.4270
H 3.7890 0.0229 3.6193
H -1.4507 0.6343 1.8637
H 2.3163 -3.0100 -0.6439
C -2.9706 1.8148 -0.9188
H 0.7145 1.0283 2.0910
C -0.5950 0.5778 -0.1049

**N#Cc1ccc(/C(=C/Br)C2CC2)cc1, C12H10BrN**

Rotational constants (GHz): 1.270, 0.218, 0.195

24
C12H10BrN
H -1.3720 -1.1416 0.8106
C 0.6256 1.5794 0.5435
H -1.3022 -2.4385 -1.9624
H -2.8860 0.5519 1.7781
H 1.0309 -2.9675 -2.7873
H 1.5952 1.8771 0.1699
C -1.0489 -0.1136 0.8902
C -1.9024 0.8335 1.4314
C 2.4425 -0.7210 0.2034
C 0.2315 0.2409 0.4514
C -0.2222 2.5361 1.0806
C 1.1382 -0.7971 -0.0896
H 0.0856 3.5695 1.1434
C 0.5706 -1.9252 -0.8804
C -2.3748 3.1495 2.0790
Br 3.7029 -1.9805 -0.3855
C 0.8420 -1.9948 -2.3607
H -0.8878 -0.6657 -1.9740
C -0.5385 -1.6821 -1.8658
N -3.0897 3.9450 2.5235
H 0.5629 -2.8790 -0.3678
H 1.4156 -1.1866 -2.7889
H 2.8714 0.0463 0.8280
C -1.4902 2.1641 1.5293

**N#Cc1ccc(/C(=C\Br)C2CC2)cc1, C12H10BrN**

Rotational constants (GHz): 0.673, 0.323, 0.236

24
C12H10BrN
H -0.2041 -2.9634 -1.6449
C -0.9687 -0.1382 1.3319
H -1.6187 0.5003 -2.1635
N 0.2951 2.9063 4.8584
C 0.2248 1.3887 2.7577
H 2.1630 0.4144 0.1619
C 1.2943 0.4863 0.8016
H 1.4172 0.0053 -2.0757
C -0.9344 0.6728 2.4560
H -0.3404 1.4279 -3.0752
C 0.4068 -0.3786 -2.0089
H -1.7978 0.7562 3.0996
H -1.8656 -0.6930 1.0970
C 0.2650 2.2279 3.9201
H -0.9289 -1.6067 -3.2925
C -0.2247 -0.7891 -3.3057
Br -0.5482 -3.4211 0.7915
C 0.1442 -0.2449 0.4958
C -0.6488 0.4909 -2.6385
C 0.0995 -1.0791 -0.7281
C -0.1879 -2.3828 -0.7368
C 1.3430 1.2933 1.9279
H 2.2372 1.8494 2.1684
H 0.3781 -0.7229 -4.1979

**N#Cc1ccc(/C(=C/[C@H]2CO2)C2CC2)cc1, C14H13NO**

Rotational constants (GHz): 1.080, 0.258, 0.221

29
C14H13NO
N -5.9186 -2.1503 0.0650
H 1.2317 1.0341 1.9546
H 4.9515 -1.1148 -0.4952
C -2.9455 -0.6836 1.2008
C 2.9460 -0.2067 -0.6454
C -4.8252 -1.7677 0.0629
H -1.2412 0.2612 2.0733
C -1.6395 -0.2194 1.1915
C 0.5750 0.1018 0.0848
C 1.5179 -0.5512 -0.6155
H -0.7026 2.5310 0.0794
H -0.7831 -1.0542 -1.9753
H -3.5615 -0.5734 2.0812
C -2.6835 -1.4319 -1.0816
H 1.2479 -1.4207 -1.2037
C 0.8953 1.2760 0.9538
C -3.4721 -1.2946 0.0623
C 1.4956 2.5191 0.3507
H 1.6621 2.5153 -0.7163
H 3.2560 0.6771 -0.1052
C -0.8282 -0.3702 0.0620
H 2.2335 3.0547 0.9286
H -3.1013 -1.8858 -1.9682
H -0.1592 3.0771 1.7301
H 3.6223 -2.2737 -1.0156
C 3.9497 -1.2497 -0.8826
C 0.0743 2.5300 0.8296
C -1.3774 -0.9702 -1.0766
O 3.5801 -0.3591 -1.9298